Bond lengths and angles (calculated, gas phase, atoms numbered as in the SMILES, hydrogens last):

**CSc1cc(Cl)cc(NCc2ncc(NCc3cocn3)o2)c1**

bond: length (Å)
- C1-S2: 1.795
- S2-C3: 1.758
- C3:C4: 1.392
- C4:C5: 1.393
- C5-Cl6: 1.733
- C5:C7: 1.379
- C7:C8: 1.405
- C8-N9: 1.388
- N9-C10: 1.454
- C10-C11: 1.491
- C11:N12: 1.288
- N12:C13: 1.395
- C13:C14: 1.355
- C14-N15: 1.382
- N15-C16: 1.473
- C16-C17: 1.489
- C17:C18: 1.351
- C18:O19: 1.369
- O19:C20: 1.348
- C20:N21: 1.288
- C14:O22: 1.363
- C8:C23: 1.394
- C23:C3: 1.398
- O22:C11: 1.364
- N21:C17: 1.396
- C1-H24: 1.087
- C1-H25: 1.088
- C1-H26: 1.087
- C4-H27: 1.077
- C7-H28: 1.081
- N9-H29: 1.007
- C10-H30: 1.087
- C10-H31: 1.088
- C13-H32: 1.074
- N15-H33: 1.011
- C16-H34: 1.088
- C16-H35: 1.088
- C18-H36: 1.075
- C20-H37: 1.075
- C23-H38: 1.080

angle: value (degrees)
- C1-S2-C3: 102.8
- S2-C3-C4: 123.7
- S2-C3-C23: 115.5
- C4-C3-C23: 120.8
- C3-C4-C5: 117.7
- C4-C5-Cl6: 118.4
- C4-C5-C7: 122.7
- Cl6-C5-C7: 118.9
- C5-C7-C8: 119.3
- C7-C8-N9: 118.3
- C7-C8-C23: 119.0
- N9-C8-C23: 122.6
- C8-N9-C10: 121.9
- N9-C10-C11: 113.9

**CSc1cc(Cl)cnn1**

bond: length (Å)
- C1-S2: 1.797
- S2-C3: 1.749
- C3:C4: 1.407
- C4:C5: 1.366
- C5-Cl6: 1.719
- C5:C7: 1.401
- C7:N8: 1.321
- N8:N9: 1.339
- N9:C3: 1.328
- C1-H10: 1.085
- C1-H11: 1.085
- C1-H12: 1.087
- C4-H13: 1.080
- C7-H14: 1.080

angle: value (degrees)
- C1-S2-C3: 100.9
- S2-C3-C4: 117.6
- S2-C3-N9: 118.9
- C4-C3-N9: 123.6
- C3-C4-C5: 116.1
- C4-C5-Cl6: 121.6
- C4-C5-C7: 118.5
- Cl6-C5-C7: 119.9
- C5-C7-N8: 122.4
- C7-N8-N9: 120.1
- N8-N9-C3: 119.4

**CSc1cc(F)cc2ncccc12**

bond: length (Å)
- C1-S2: 1.809
- S2-C3: 1.771
- C3:C4: 1.374
- C4:C5: 1.406
- C5-F6: 1.341
- C5:C7: 1.361
- C7:C8: 1.416
- C8:N9: 1.363
- N9:C10: 1.314
- C10:C11: 1.411
- C11:C12: 1.369
- C12:C13: 1.413
- C13:C3: 1.428
- C13:C8: 1.420
- C1-H14: 1.088
- C1-H15: 1.087
- C1-H16: 1.087
- C4-H17: 1.080
- C7-H18: 1.079
- C10-H19: 1.083
- C11-H20: 1.080
- C12-H21: 1.081

angle: value (degrees)
- C1-S2-C3: 99.7
- S2-C3-C4: 118.7
- S2-C3-C13: 121.4
- C4-C3-C13: 119.9
- C3-C4-C5: 119.4
- C4-C5-F6: 117.2
- C4-C5-C7: 123.0
- F6-C5-C7: 119.8
- C5-C7-C8: 118.5
- C7-C8-N9: 117.1
- C7-C8-C13: 120.1
- N9-C8-C13: 122.8
- C8-N9-C10: 117.5
- N9-C10-C11: 124.2

**CSc1cc(F)nc(C(C)C)n1**

bond: length (Å)
- C1-S2: 1.797
- S2-C3: 1.746
- C3:C4: 1.394
- C4:C5: 1.378
- C5-F6: 1.328
- C5:N7: 1.311
- N7:C8: 1.339
- C8-C9: 1.504
- C9-C10: 1.527
- C9-C11: 1.527
- C8:N12: 1.335
- N12:C3: 1.336
- C1-H13: 1.087
- C1-H14: 1.085
- C1-H15: 1.085
- C4-H16: 1.078
- C9-H17: 1.090
- C10-H18: 1.089
- C10-H19: 1.090
- C10-H20: 1.089
- C11-H21: 1.089
- C11-H22: 1.089
- C11-H23: 1.090

angle: value (degrees)
- C1-S2-C3: 101.1
- S2-C3-C4: 118.3
- S2-C3-N12: 119.4
- C4-C3-N12: 122.3
- C3-C4-C5: 114.5
- C4-C5-F6: 118.7
- C4-C5-N7: 125.3
- F6-C5-N7: 116.0
- C5-N7-C8: 115.4
- N7-C8-C9: 116.7
- N7-C8-N12: 125.7
- C9-C8-N12: 117.6
- C8-C9-C10: 110.3
- C8-C9-C11: 110.3

**CSc1cc(N(C)C)c([C@@H](C=O)Sc2cccnn2)nn1**

bond: length (Å)
- C1-S2: 1.797
- S2-C3: 1.752
- C3:C4: 1.406
- C4:C5: 1.374
- C5-N6: 1.402
- N6-C7: 1.452
- N6-C8: 1.461
- C5:C9: 1.419
- C9-C10: 1.498
- C10-C11: 1.525
- C11=O12: 1.203
- C10-S13: 1.817
- S13-C14: 1.759
- C14:C15: 1.407
- C15:C16: 1.368
- C16:C17: 1.401
- C17:N18: 1.322
- N18:N19: 1.341
- C9:N20: 1.317
- N20:N21: 1.341
- N21:C3: 1.323
- N19:C14: 1.328
- C1-H22: 1.085
- C1-H23: 1.085
- C1-H24: 1.087
- C4-H25: 1.080
- C7-H26: 1.088
- C7-H27: 1.098
- C7-H28: 1.087
- C8-H29: 1.088
- C8-H30: 1.097
- C8-H31: 1.086
- C10-H32: 1.087
- C11-H33: 1.101
- C15-H34: 1.081
- C16-H35: 1.080
- C17-H36: 1.081

angle: value (degrees)
- C1-S2-C3: 100.9
- S2-C3-C4: 117.5
- S2-C3-N21: 118.7
- C4-C3-N21: 123.8
- C3-C4-C5: 117.8
- C4-C5-N6: 124.6
- C4-C5-C9: 115.8
- N6-C5-C9: 119.5
- C5-N6-C7: 115.2
- C5-N6-C8: 114.1
- C7-N6-C8: 110.9
- C5-C9-C10: 120.8
- C5-C9-N20: 123.0
- C10-C9-N20: 115.7

**CSc1cc(N(C)C)cc2scnc12**

bond: length (Å)
- C1-S2: 1.806
- S2-C3: 1.762
- C3:C4: 1.385
- C4:C5: 1.417
- C5-N6: 1.387
- N6-C7: 1.447
- N6-C8: 1.450
- C5:C9: 1.397
- C9:C10: 1.393
- C10:S11: 1.730
- S11:C12: 1.739
- C12:N13: 1.292
- N13:C14: 1.384
- C14:C3: 1.407
- C14:C10: 1.403
- C1-H15: 1.084
- C1-H16: 1.088
- C1-H17: 1.087
- C4-H18: 1.078
- C7-H19: 1.086
- C7-H20: 1.089
- C7-H21: 1.097
- C8-H22: 1.096
- C8-H23: 1.088
- C8-H24: 1.086
- C9-H25: 1.078
- C12-H26: 1.079

angle: value (degrees)
- C1-S2-C3: 101.9
- S2-C3-C4: 118.0
- S2-C3-C14: 123.1
- C4-C3-C14: 118.8
- C3-C4-C5: 122.7
- C4-C5-N6: 120.2
- C4-C5-C9: 118.6
- N6-C5-C9: 121.2
- C5-N6-C7: 117.4
- C5-N6-C8: 118.1
- C7-N6-C8: 115.8
- C5-C9-C10: 118.3
- C9-C10-S11: 127.6
- C9-C10-C14: 123.3